# Tautomeric equilibria (calculated, isolated molecules, 298.15 K, ±0.4 kcal/mol)

| tautomer A | tautomer B | ΔH (A to B) (kcal/mol) | ΔG (A to B) (kcal/mol) |
| --- | --- | --- | --- |
| C=C(O)C1CNC(N)N1 | CC(=O)C1CNC(N)N1 | -9.7 | -11.1 |
| CC(O)=C1CNC(N)N1 | CC(=O)C1CNC(N)N1 | -9.3 | -9.3 |
| CC(O)=C1CSCSC1 | CC(=O)C1CSCSC1 | -9.9 | -9.3 |
| C=C(O)C1CSCSC1 | CC(=O)C1CSCSC1 | -10.0 | -10.0 |
| C=C(O)C1SCCCS1 | CC(=O)C1SCCCS1 | -12.7 | -12.5 |
| CC(O)=C1SCCCS1 | CC(=O)C1SCCCS1 | -4.2 | -4.4 |